# Molecules in contact, calculated (gas phase, best geometry found, against the relaxed molecules far apart, from a machine-learned potential, ±0.1 kcal/mol)

pair: interaction energy (kcal/mol)
C#CCCCF with acetic acid (CC(=O)O): -6.7
CC(C)(N)O with chlorobenzene (Clc1ccccc1): -3.8

21
C#CCCCF and CC(=O)O, interaction energy -6.7 kcal/mol
C 0.809 -0.435 -2.152
C -0.263 -0.375 -1.601
C -1.555 -0.253 -0.928
C -2.020 1.203 -0.834
C -1.083 2.074 -0.041
F -1.051 1.635 1.295
H 1.745 -0.507 -2.647
H -2.296 -0.836 -1.473
H -1.472 -0.688 0.069
H -2.102 1.631 -1.834
H -3.009 1.237 -0.377
H -0.063 2.016 -0.417
H -1.414 3.109 -0.018
C 2.451 -1.833 1.205
C 1.156 -1.130 1.468
O 0.076 -1.661 1.547
O 1.329 0.194 1.606
H 2.276 -2.899 1.123
H 2.881 -1.451 0.282
H 3.153 -1.625 2.010
H 0.453 0.595 1.719